Calculated positions (bohr), relaxed molecules. Atoms in no particular order

atom,x (bohr),y (bohr),z (bohr)
H1,4.135,-4.638,-0.214
H2,1.287,-3.393,-1.353
C3,-3.704,2.401,2.392
F4,-3.903,1.909,-5.464
H5,2.851,0.401,4.602
F6,-0.086,0.522,-5.142
C7,2.203,-1.033,3.282
H8,-5.370,-0.052,-0.313
H9,4.998,2.858,1.555
H10,-5.508,3.238,-1.066
C11,4.843,1.317,0.221
H12,2.525,-2.909,4.065
C13,-2.324,0.542,-4.046
C14,-4.337,1.729,-0.311
O15,-1.344,1.708,3.253
F16,-3.224,-1.812,-4.013
C17,-0.595,-0.753,2.890
O18,-2.055,-2.388,2.331
O19,-5.098,3.578,3.704
C20,3.537,-0.766,0.766
O21,-2.048,1.507,-1.715
C22,3.271,-2.946,-1.019
H23,4.168,-2.540,-2.821
H24,5.780,1.526,-1.582

Bonds of each atom but hydrogen, with their lengths:
C3: C14 2.856, O15 2.606, O19 2.247
F4: C13 2.524
F6: C13 2.492
C7: H5 2.054, H12 2.058, C17 2.839, C20 2.860
C11: H9 2.044, C20 2.518, H24 2.043
C13: F4 2.524, F6 2.492, F16 2.520, O21 2.538
C14: C3 2.856, H8 2.059, H10 2.054, O21 2.694
O15: C3 2.606, C17 2.598
F16: C13 2.520
C17: C7 2.839, O15 2.598, O18 2.262
O18: C17 2.262
O19: C3 2.247
C20: C7 2.860, C11 2.518, C22 2.830
O21: C13 2.538, C14 2.694
C22: H1 2.063, H2 2.061, C20 2.830, H23 2.053

Double bonds: C3=O19, C11=C20, C17=O18

SMILES: C=C(C)CC(=O)OC(=O)COC(F)(F)F

Atoms in the order of the SMILES: C11, C20, C22, C7, C17, O18, O15, C3, O19, C14, O21, C13, F16, F6, F4

atom,x (bohr),y (bohr),z (bohr)
H1,-5.088,1.851,1.915
H2,1.629,-4.587,-4.250
H3,3.209,2.285,7.922
C4,-1.847,-0.008,3.345
H5,3.181,-1.917,-7.760
C6,-0.911,0.984,-2.447
H7,1.192,-1.754,8.067
C8,-3.543,0.709,1.180
H9,1.164,2.170,2.285
C10,0.498,0.867,3.717
O11,-2.350,2.195,-0.675
H12,-4.362,-1.001,0.362
H13,-0.926,-2.767,-0.846
C14,1.439,1.459,-6.311
H15,-0.525,4.484,-4.415
H16,4.913,-1.188,5.567
C17,-0.307,-1.575,-2.379
H18,-2.086,-2.056,6.299
H19,2.110,2.648,-7.829
Si20,2.556,0.045,6.397
C21,2.041,-1.106,-6.276
O22,-3.120,-1.647,4.859
C23,-0.030,2.502,-4.410
C24,1.163,-2.598,-4.310

Bonds of each atom but hydrogen, with their lengths:
C4: C8 2.842, C10 2.530, O22 2.569
C6: O11 2.584, C17 2.630, C23 2.633
C8: H1 2.057, C4 2.842, O11 2.659, H12 2.065
C10: C4 2.530, H9 2.047, Si20 3.478
O11: C6 2.584, C8 2.659
C14: H19 2.042, C21 2.635, C23 2.619
C17: C6 2.630, H13 2.038, C24 2.634
Si20: H3 2.787, H7 2.808, C10 3.478, H16 2.787
C21: H5 2.040, C14 2.635, C24 2.620
O22: C4 2.569, H18 1.819
C23: C6 2.633, C14 2.619, H15 2.043
C24: H2 2.044, C17 2.634, C21 2.620

Double bond: C4=C10
Aromatic bonds: C6:C17, C6:C23, C14:C21, C14:C23, C17:C24, C21:C24

SMILES: O/C(=C\[SiH3])COc1ccccc1

Atoms in the order of the SMILES: O22, C4, C10, Si20, C8, O11, C6, C23, C14, C21, C24, C17